# Computed conformers (isolated molecules, atoms numbered as in the SMILES, hydrogens last, ±0.4 kJ/mol)

## C#CNC#C[C@@H]1CNC[C@@H]([C@H](N)C(=O)OC)C1

| conformer | shape | ΔE (kJ/mol) |
| --- | --- | --- |
| 1 | C9-C10-C11-N12 59°; C10-C11-N12-H28 -85°; C10-C11-C13-O14 108°; C11-C13-O15-C16 178°; C5 on C6 axial; C11 on C10 equatorial | 0.00 |
| 2 | C9-C10-C11-N12 60°; C10-C11-N12-H28 -85°; C10-C11-C13-O14 112°; C11-C13-O15-C16 177°; C5 on C6 axial; C11 on C10 equatorial | 0.80 |
| 3 | C9-C10-C11-N12 -65°; C10-C11-N12-H28 -70°; C10-C11-C13-O14 -110°; C11-C13-O15-C16 -179°; C5 on C6 axial; C11 on C10 equatorial | 4.15 |
| 4 | C9-C10-C11-N12 -171°; C10-C11-N12-H28 38°; C10-C11-C13-O14 90°; C11-C13-O15-C16 178°; C5 on C6 axial; C11 on C10 equatorial | 5.61 |

## C#CNC#C[C@@H]1CNC[C@H]([C@@H](N)C(=O)OC)C1

| conformer | shape | ΔE (kJ/mol) |
| --- | --- | --- |
| 1 | C9-C10-C11-N12 65°; C10-C11-N12-H28 -171°; C10-C11-C13-O14 112°; C11-C13-O15-C16 179°; C5 on C6 equatorial; C11 on C10 equatorial | 0.00 |
| 2 | C9-C10-C11-N12 63°; C10-C11-N12-H28 -54°; C10-C11-C13-O14 -74°; C11-C13-O15-C16 -177°; C5 on C6 equatorial; C11 on C10 equatorial | 2.01 |
| 3 | C9-C10-C11-N12 -61°; C10-C11-N12-H28 77°; C10-C11-C13-O14 64°; C11-C13-O15-C16 178°; C5 on C6 equatorial; C11 on C10 equatorial | 2.42 |
| 4 | C9-C10-C11-N12 171°; C10-C11-N12-H28 -38°; C10-C11-C13-O14 -91°; C11-C13-O15-C16 -177°; C5 on C6 equatorial; C11 on C10 equatorial | 3.50 |
| 5 | C9-C10-C11-N12 166°; C10-C11-N12-H28 -172°; C10-C11-C13-O14 80°; C11-C13-O15-C16 177°; C5 on C6 equatorial; C11 on C10 equatorial | 3.54 |

## C#CN/C(=N\c1nccs1)c1nsc(CO)n1

| conformer | shape | ΔE (kJ/mol) |
| --- | --- | --- |
| 1 | C2-N3-C4-N5 -169°; C4-N5-C6-N7 -3°; N3-C4-C11-N12 42°; S13-C14-C15-O16 -167°; C14-C15-O16-H24 -20°; hydrogen bond N3-H···N7 1.84 Å; hydrogen bond O16-H···N17 2.14 Å | 0.00 |
| 2 | C2-N3-C4-N5 171°; C4-N5-C6-N7 3°; N3-C4-C11-N12 131°; S13-C14-C15-O16 169°; C14-C15-O16-H24 19°; hydrogen bond N3-H···N7 1.85 Å; hydrogen bond O16-H···N17 2.14 Å | 0.30 |

## C#CNC(=O)[C@@H]1C[C@@H]2NCC[C@@]23CCC[C@@H](CN)[C@@H]3C1

| conformer | shape | ΔE (kJ/mol) |
| --- | --- | --- |
| 1 | C2-N3-C4-O5 -180°; N3-C4-C6-C7 -80°; C15-C16-C17-N18 66°; C16-C17-N18-H41 -59°; C4 on C6 equatorial; N9 on C8 equatorial; C11 on C12 axial; C13 on C12 equatorial; C16 on C19 equatorial; C11 on C12 axial; C8 on C12 equatorial; C17 on C16 equatorial; C20 on C19 equatorial | 0.00 |
| 2 | C2-N3-C4-O5 3°; N3-C4-C6-C7 -155°; C15-C16-C17-N18 70°; C16-C17-N18-H41 -67°; C4 on C6 equatorial; N9 on C8 equatorial; C11 on C12 axial; C13 on C12 equatorial; C16 on C19 equatorial; C11 on C12 axial; C8 on C12 equatorial; C17 on C16 equatorial; C20 on C19 equatorial | 3.46 |
| 3 | C2-N3-C4-O5 2°; N3-C4-C6-C7 -132°; C15-C16-C17-N18 -57°; C16-C17-N18-H41 75°; C4 on C6 equatorial; N9 on C8 equatorial; C11 on C12 axial; C13 on C12 equatorial; C16 on C19 equatorial; C11 on C12 axial; C8 on C12 equatorial; C17 on C16 equatorial; C20 on C19 equatorial | 8.41 |
| 4 | C2-N3-C4-O5 -2°; N3-C4-C6-C7 -94°; C15-C16-C17-N18 -57°; C16-C17-N18-H41 -169°; C4 on C6 equatorial; N9 on C8 equatorial; C11 on C12 axial; C13 on C12 equatorial; C16 on C19 equatorial; C11 on C12 axial; C8 on C12 equatorial; C17 on C16 equatorial; C20 on C19 equatorial | 8.67 |
| 5 | C2-N3-C4-O5 179°; N3-C4-C6-C7 64°; C15-C16-C17-N18 -150°; C16-C17-N18-H41 -54°; C4 on C6 equatorial; N9 on C8 equatorial; C11 on C12 axial; C13 on C12 equatorial; C16 on C19 equatorial; C11 on C12 axial; C8 on C12 equatorial; C17 on C16 equatorial; C20 on C19 equatorial | 13.77 |

## C#CNC(=O)[C@@H]1C[C@@H]2NCC[C@@]23CCC[C@H](CN)[C@@H]3C1

| conformer | shape | ΔE (kJ/mol) |
| --- | --- | --- |
| 1 | C2-N3-C4-O5 0°; N3-C4-C6-C7 51°; C15-C16-C17-N18 70°; C16-C17-N18-H41 57°; hydrogen bond N3-H···N9 1.87 Å | 0.00 |
| 2 | C2-N3-C4-O5 180°; N3-C4-C6-C7 -81°; C15-C16-C17-N18 66°; C16-C17-N18-H41 -73°; C4 on C6 equatorial; N9 on C8 equatorial; C11 on C12 axial; C13 on C12 equatorial; C16 on C19 equatorial; C11 on C12 axial; C8 on C12 equatorial; C17 on C16 axial; C20 on C19 equatorial | 2.81 |
| 3 | C2-N3-C4-O5 -2°; N3-C4-C6-C7 -95°; C15-C16-C17-N18 67°; C16-C17-N18-H41 -175°; C4 on C6 equatorial; N9 on C8 equatorial; C11 on C12 axial; C13 on C12 equatorial; C16 on C19 equatorial; C11 on C12 axial; C8 on C12 equatorial; C17 on C16 axial; C20 on C19 equatorial | 7.10 |
| 4 | C2-N3-C4-O5 178°; N3-C4-C6-C7 -157°; C15-C16-C17-N18 160°; C16-C17-N18-H41 -165°; C4 on C6 equatorial; N9 on C8 equatorial; C11 on C12 axial; C13 on C12 equatorial; C16 on C19 equatorial; C11 on C12 axial; C8 on C12 equatorial; C17 on C16 axial; C20 on C19 equatorial | 8.25 |
| 5 | C2-N3-C4-O5 179°; N3-C4-C6-C7 64°; C15-C16-C17-N18 67°; C16-C17-N18-H41 -72°; C4 on C6 equatorial; N9 on C8 equatorial; C11 on C12 axial; C13 on C12 equatorial; C16 on C19 equatorial; C11 on C12 axial; C8 on C12 equatorial; C17 on C16 axial; C20 on C19 equatorial | 9.71 |

## C#CNC(=O)[C@@H]1C[C@@H]2NCC[C@]23CCC[C@@H](CN)[C@@H]3C1

| conformer | shape | ΔE (kJ/mol) |
| --- | --- | --- |
| 1 | C2-N3-C4-O5 180°; N3-C4-C6-C7 -156°; C15-C16-C17-N18 -66°; C16-C17-N18-H41 174°; C4 on C6 equatorial; N9 on C8 equatorial; C11 on C12 equatorial; C13 on C12 axial; C16 on C19 equatorial; C11 on C12 axial; C8 on C12 equatorial; C17 on C16 axial; C20 on C19 axial | 0.00 |
| 2 | C2-N3-C4-O5 -1°; N3-C4-C6-C7 -104°; C15-C16-C17-N18 -176°; C16-C17-N18-H41 66°; C4 on C6 equatorial; N9 on C8 equatorial; C11 on C12 equatorial; C13 on C12 axial; C16 on C19 equatorial; C11 on C12 axial; C8 on C12 equatorial; C17 on C16 axial; C20 on C19 axial | 6.62 |
| 3 | C2-N3-C4-O5 -179°; N3-C4-C6-C7 64°; C15-C16-C17-N18 -178°; C16-C17-N18-H41 66°; C4 on C6 equatorial; N9 on C8 equatorial; C11 on C12 equatorial; C13 on C12 axial; C16 on C19 equatorial; C11 on C12 axial; C8 on C12 equatorial; C17 on C16 axial; C20 on C19 axial | 7.37 |
| 4 | C2-N3-C4-O5 -2°; N3-C4-C6-C7 -105°; C15-C16-C17-N18 -66°; C16-C17-N18-H41 175°; C4 on C6 equatorial; N9 on C8 equatorial; C11 on C12 equatorial; C13 on C12 axial; C16 on C19 equatorial; C11 on C12 axial; C8 on C12 equatorial; C17 on C16 axial; C20 on C19 axial | 8.04 |
| 5 | C2-N3-C4-O5 0°; N3-C4-C6-C7 -121°; C15-C16-C17-N18 -66°; C16-C17-N18-H41 73°; C4 on C6 equatorial; N9 on C8 equatorial; C11 on C12 equatorial; C13 on C12 axial; C16 on C19 equatorial; C11 on C12 axial; C8 on C12 equatorial; C17 on C16 axial; C20 on C19 axial | 10.65 |